Geometry (calculated, gas phase, Å, at the energy minimum):

21
C9H10FN
N -1.4804 0.7012 2.3898
C -0.4788 0.1243 -0.9622
H -2.2462 -0.9479 3.3871
H 0.2940 -1.2013 1.5477
C -0.4220 0.2462 -2.3451
C -0.3062 0.8365 1.9239
C 1.9901 0.0799 -2.2445
H 1.6025 -0.0504 1.7181
C 0.6058 -0.1887 1.2971
C 1.9113 -0.0418 -0.8613
H -3.1537 -0.4369 1.9798
H -1.3142 0.3648 -2.9414
H -1.6582 -1.3580 1.7640
C 0.8164 0.2201 -2.9598
H 2.9369 0.0711 -2.7630
H 0.1045 1.8446 1.9615
C 0.6829 -0.0265 -0.2038
H 2.8221 -0.1507 -0.2878
C -2.1463 -0.5873 2.3639
F 0.8802 0.3422 -4.2961
H -1.4407 0.1586 -0.4680
SMILES: C/N=C\Cc1ccc(F)cc1